Computed isomers of C17H23F3N2O (isolated molecules, 298.15 K, ±4 kJ/mol):

| isomer | enthalpy above the lowest of these (kJ/mol) |
| --- | --- |
| FC(F)(F)c1cc(OC[C@H]2CCC[C@@H]3CCCCN[C@@H]32)ccn1 | 0 |
| FC(F)(F)O[C@H]1CCC[C@]23CC[C@H]2CCN(C#CC2CNC2)[C@H]13 | 308 |